# Conformers (calculated, gas phase, atoms numbered as in the SMILES, hydrogens last, ±0.1 kcal/mol)

## C#Cc1cccc2c1nnn2C#CC(=O)c1n[nH]c(Br)c1O

{"conformer": "1", "shape": "C13-C14-C16-N17 0°; C19-C21-O22-H28 180°; hydrogen bond O22-H···O15 1.98 Å", "energy_above_the_lowest_kcal_per_mol": 0.00}
{"conformer": "2", "shape": "C13-C14-C16-N17 0°; C19-C21-O22-H28 -180°; hydrogen bond O22-H···O15 1.98 Å", "energy_above_the_lowest_kcal_per_mol": 0.01}
{"conformer": "3", "shape": "C13-C14-C16-N17 0°; C19-C21-O22-H28 180°; hydrogen bond O22-H···O15 1.98 Å", "energy_above_the_lowest_kcal_per_mol": 0.44}
{"conformer": "4", "shape": "C13-C14-C16-N17 180°; C19-C21-O22-H28 179°", "energy_above_the_lowest_kcal_per_mol": 6.66}

## COC[C@H](O)/C=C\C#N

{"conformer": "1", "shape": "C1-O2-C3-C4 177°; O2-C3-C4-O5 -56°; C3-C4-O5-H16 47°; C3-C4-C6-C7 -82°; hydrogen bond O5-H···O2 2.21 Å", "energy_above_the_lowest_kcal_per_mol": 0.00}
{"conformer": "2", "shape": "C1-O2-C3-C4 -81°; O2-C3-C4-O5 -53°; C3-C4-O5-H16 39°; C3-C4-C6-C7 -84°; hydrogen bond O5-H···O2 2.22 Å", "energy_above_the_lowest_kcal_per_mol": 0.50}
{"conformer": "3", "shape": "C1-O2-C3-C4 -174°; O2-C3-C4-O5 58°; C3-C4-O5-H16 -43°; C3-C4-C6-C7 -106°; hydrogen bond O5-H···O2 2.22 Å", "energy_above_the_lowest_kcal_per_mol": 0.64}
{"conformer": "4", "shape": "C1-O2-C3-C4 179°; O2-C3-C4-O5 59°; C3-C4-O5-H16 -48°; C3-C4-C6-C7 -10°; hydrogen bond O5-H···O2 2.25 Å", "energy_above_the_lowest_kcal_per_mol": 1.35}

## C=C[C@H](OC(=O)CCCO)C1CC1

{"conformer": "1", "shape": "C1-C2-C3-O4 -1°; C2-C3-O4-C5 142°; C3-O4-C5-O6 -3°; O4-C5-C7-C8 -169°; C5-C7-C8-C9 79°; hydrogen bond O10-H···O6 2.15 Å", "energy_above_the_lowest_kcal_per_mol": 0.00}
{"conformer": "2", "shape": "C1-C2-C3-O4 11°; C2-C3-O4-C5 159°; C3-O4-C5-O6 -3°; O4-C5-C7-C8 -91°; C5-C7-C8-C9 -48°; hydrogen bond O10-H···O6 2.14 Å", "energy_above_the_lowest_kcal_per_mol": 0.77}
{"conformer": "3", "shape": "C1-C2-C3-O4 -114°; C2-C3-O4-C5 84°; C3-O4-C5-O6 4°; O4-C5-C7-C8 -161°; C5-C7-C8-C9 -71°; hydrogen bond O10-H···O6 1.87 Å", "energy_above_the_lowest_kcal_per_mol": 1.18}
{"conformer": "4", "shape": "C1-C2-C3-O4 10°; C2-C3-O4-C5 157°; C3-O4-C5-O6 0°; O4-C5-C7-C8 168°; C5-C7-C8-C9 -79°; hydrogen bond O10-H···O6 2.18 Å", "energy_above_the_lowest_kcal_per_mol": 1.20}
{"conformer": "5", "shape": "C1-C2-C3-O4 134°; C2-C3-O4-C5 142°; C3-O4-C5-O6 -3°; O4-C5-C7-C8 172°; C5-C7-C8-C9 -72°", "energy_above_the_lowest_kcal_per_mol": 1.86}

## CC(=O)[SiH2]OCc1ccc(Cl)cc1

{"conformer": "1", "shape": "C1-C2-Si4-O5 -28°; C2-Si4-O5-C6 -81°; Si4-O5-C6-C7 70°; O5-C6-C7-C8 -91°", "energy_above_the_lowest_kcal_per_mol": 0.00}
{"conformer": "2", "shape": "C1-C2-Si4-O5 10°; C2-Si4-O5-C6 87°; Si4-O5-C6-C7 -72°; O5-C6-C7-C8 -78°", "energy_above_the_lowest_kcal_per_mol": 0.06}
{"conformer": "3", "shape": "C1-C2-Si4-O5 -178°; C2-Si4-O5-C6 -52°; Si4-O5-C6-C7 -43°; O5-C6-C7-C8 -72°", "energy_above_the_lowest_kcal_per_mol": 0.10}
{"conformer": "4", "shape": "C1-C2-Si4-O5 -172°; C2-Si4-O5-C6 -54°; Si4-O5-C6-C7 -43°; O5-C6-C7-C8 -73°", "energy_above_the_lowest_kcal_per_mol": 0.10}
{"conformer": "5", "shape": "C1-C2-Si4-O5 -119°; C2-Si4-O5-C6 82°; Si4-O5-C6-C7 -53°; O5-C6-C7-C8 -59°", "energy_above_the_lowest_kcal_per_mol": 0.69}

## CCCSCOC

{"conformer": "1", "shape": "C1-C2-C3-S4 -67°; C2-C3-S4-C5 -79°; C3-S4-C5-O6 -64°; S4-C5-O6-C7 -70°", "energy_above_the_lowest_kcal_per_mol": 0.00}
{"conformer": "2", "shape": "C1-C2-C3-S4 177°; C2-C3-S4-C5 72°; C3-S4-C5-O6 60°; S4-C5-O6-C7 68°", "energy_above_the_lowest_kcal_per_mol": 0.04}
{"conformer": "3", "shape": "C1-C2-C3-S4 178°; C2-C3-S4-C5 84°; C3-S4-C5-O6 -68°; S4-C5-O6-C7 -68°", "energy_above_the_lowest_kcal_per_mol": 0.11}
{"conformer": "4", "shape": "C1-C2-C3-S4 65°; C2-C3-S4-C5 82°; C3-S4-C5-O6 -69°; S4-C5-O6-C7 -68°", "energy_above_the_lowest_kcal_per_mol": 0.11}
{"conformer": "5", "shape": "C1-C2-C3-S4 179°; C2-C3-S4-C5 180°; C3-S4-C5-O6 66°; S4-C5-O6-C7 70°", "energy_above_the_lowest_kcal_per_mol": 0.32}

## COC/C(CCl)=N/O

{"conformer": "1", "shape": "C1-O2-C3-C4 -71°; O2-C3-C4-C5 -58°; C3-C4-C5-Cl6 -80°; C4-N7-O8-H16 -180°", "energy_above_the_lowest_kcal_per_mol": 0.00}
{"conformer": "2", "shape": "C1-O2-C3-C4 176°; O2-C3-C4-C5 -55°; C3-C4-C5-Cl6 -72°; C4-N7-O8-H16 180°", "energy_above_the_lowest_kcal_per_mol": 0.09}
{"conformer": "3", "shape": "C1-O2-C3-C4 73°; O2-C3-C4-C5 53°; C3-C4-C5-Cl6 -102°; C4-N7-O8-H16 -180°", "energy_above_the_lowest_kcal_per_mol": 0.71}
{"conformer": "4", "shape": "C1-O2-C3-C4 177°; O2-C3-C4-C5 -50°; C3-C4-C5-Cl6 103°; C4-N7-O8-H16 179°", "energy_above_the_lowest_kcal_per_mol": 2.24}